Distorted molecules: calculated positions (Å), displacements from the relaxed shape (Å), forces (meV/Å, ±9) and work on the way back, half of force times distance (meV); atoms in the order of the SMILES, hydrogens last

COC/C=C\[C@H]1C[C@H]1COC:

C1: at (-1.800, -0.858, -2.074); moved by (0.012, 0.024, -0.009); force (-211, -1742, -1255); work (17)
O2: at (-2.489, -1.504, -1.047); moved by (0.028, 0.063, 0.005); force (-1015, -1082, 75); work (48)
C3: at (-1.975, -1.249, 0.234); moved by (0.040, 0.019, -0.002); force (-2515, -161, 1031); work (53)
C4: at (-0.716, -1.916, 0.465); moved by (-0.055, -0.046, -0.008); force (4562, 1642, 1755); work (170)
C5: at (0.335, -1.319, 1.211); moved by (0.041, 0.006, -0.020); force (-6489, -537, -2150); work (113)
C6: at (0.081, -0.118, 1.970); moved by (-0.065, -0.069, -0.007); force (5516, 2895, -917); work (276)
C7: at (1.377, 0.617, 2.586); moved by (0.021, 0.031, -0.017); force (-2906, 241, 1122); work (36)
C8: at (0.759, 1.270, 1.418); moved by (0.052, 0.026, -0.005); force (-3688, 732, 2298); work (92)
C9: at (1.357, 1.265, 0.129); moved by (-0.046, 0.020, 0.027); force (1204, 720, -3089); work (62)
O10: at (0.442, 1.397, -0.996); moved by (0.010, 0.031, -0.078); force (-1402, -642, 4589); work (196)
C11: at (1.042, 1.317, -2.188); moved by (0.015, -0.046, 0.005); force (-752, 2678, -1138); work (70)
H12: at (-2.280, -1.160, -3.059); moved by (-0.001, -0.013, -0.049); force (482, 568, 1331); work (37)
H13: at (-0.760, -1.169, -2.102); moved by (-0.003, 0.000, -0.015); force (301, -55, -74); work (0)
H14: at (-1.829, 0.170, -1.888); moved by (0.036, -0.030, 0.027); force (-36, 1864, -163); work (31)
H15: at (-1.985, -0.170, 0.380); moved by (-0.008, 0.013, -0.005); force (568, 207, 224); work (1)
H16: at (-2.721, -1.649, 1.019); moved by (0.021, 0.038, 0.085); force (646, 452, -1388); work (44)
H17: at (-0.495, -2.829, -0.058); moved by (-0.011, -0.004, -0.050); force (-206, -310, -92); work (-4)
H18: at (1.195, -1.814, 1.303); moved by (-0.040, 0.041, -0.035); force (3333, -1784, 334); work (109)
H19: at (-0.754, 0.100, 2.486); moved by (0.026, 0.036, -0.038); force (-2841, 209, 1470); work (61)
H20: at (1.289, 1.051, 3.610); moved by (0.030, -0.004, 0.040); force (-152, -178, -1152); work (25)
H21: at (2.263, 0.102, 2.485); moved by (-0.038, 0.016, 0.053); force (1791, -1086, -532); work (57)
H22: at (0.106, 2.204, 1.633); moved by (-0.017, 0.072, 0.013); force (1151, -1709, -281); work (73)
H23: at (2.081, 2.083, 0.022); moved by (-0.029, 0.002, -0.017); force (10, 172, 117); work (1)
H24: at (1.940, 0.375, -0.005); moved by (-0.031, 0.059, 0.027); force (311, -840, -202); work (32)
H25: at (0.207, 1.399, -2.881); moved by (-0.022, -0.043, 0.046); force (498, 49, -577); work (20)
H26: at (1.589, 0.472, -2.340); moved by (0.004, 0.035, 0.027); force (1438, -2782, -468); work (52)
H27: at (1.722, 2.157, -2.238); moved by (0.012, -0.053, 0.076); force (405, 482, -866); work (43)

Sum of the work: 1715 meV. Energy above the relaxed shape: 1733 meV

C=CC/C(=C/C(=O)OC)C1CC1:

C1: at (1.532, -2.505, 2.257); moved by (-0.006, -0.072, -0.010); force (1124, 5303, -841); work (190)
C2: at (1.394, -1.127, 1.973); moved by (0.025, 0.020, 0.007); force (-420, -2414, 104); work (29)
C3: at (0.057, -0.381, 1.808); moved by (0.022, 0.109, 0.000); force (410, -3269, -721); work (174)
C4: at (-0.286, 0.083, 0.410); moved by (-0.045, 0.002, -0.023); force (2131, -837, 1296); work (64)
C5: at (0.405, -0.336, -0.639); moved by (-0.064, 0.033, -0.019); force (2575, -1641, 651); work (116)
C6: at (0.346, 0.127, -2.002); moved by (0.031, 0.066, 0.017); force (-2217, -292, -893); work (52)
O7: at (-0.427, 0.896, -2.536); moved by (0.017, 0.009, -0.063); force (-67, 909, 561); work (14)
O8: at (1.129, -0.622, -2.734); moved by (-0.055, -0.003, 0.063); force (2191, -537, -2568); work (140)
C9: at (1.115, -0.292, -4.189); moved by (-0.008, -0.010, -0.007); force (726, 1412, 771); work (13)
C10: at (-1.283, 1.027, 0.299); moved by (0.029, -0.064, -0.024); force (-4174, 3895, 646); work (193)
C11: at (-2.415, 1.188, 1.383); moved by (-0.031, -0.018, 0.002); force (2869, 1705, -1981); work (62)
C12: at (-1.318, 2.232, 1.295); moved by (0.023, -0.038, 0.019); force (-486, -296, -130); work (1)
H13: at (2.536, -2.868, 2.400); moved by (0.012, -0.011, 0.016); force (-79, -381, -43); work (-1)
H14: at (0.682, -3.071, 2.407); moved by (-0.009, 0.021, 0.005); force (-1394, -1280, 275); work (6)
H15: at (2.269, -0.504, 1.792); moved by (0.031, 0.009, -0.032); force (57, -290, 180); work (3)
H16: at (-0.033, 0.305, 2.602); moved by (0.016, -0.010, 0.059); force (-100, 1366, 477); work (-6)
H17: at (-0.733, -1.117, 2.005); moved by (0.023, 0.087, -0.043); force (37, -84, 285); work (9)
H18: at (1.233, -1.091, -0.464); moved by (0.005, 0.030, -0.001); force (-1144, 1048, -242); work (-13)
H19: at (0.131, -0.556, -4.550); moved by (-0.003, -0.060, 0.032); force (-100, 311, -218); work (13)
H20: at (1.374, 0.836, -4.360); moved by (0.035, 0.062, -0.032); force (-753, -2155, 447); work (87)
H21: at (1.879, -0.899, -4.694); moved by (0.007, -0.002, -0.027); force (-251, 68, 645); work (10)
H22: at (-1.654, 1.316, -0.686); moved by (-0.042, -0.003, -0.001); force (558, -234, 290); work (12)
H23: at (-3.370, 1.501, 1.135); moved by (0.011, 0.067, 0.100); force (-1538, 245, -869); work (44)
H24: at (-2.347, 0.551, 2.160); moved by (-0.008, 0.009, -0.071); force (105, -1941, 2450); work (96)
H25: at (-0.617, 2.331, 2.142); moved by (-0.031, 0.014, 0.096); force (-293, -250, -811); work (36)
H26: at (-1.609, 3.177, 0.828); moved by (0.006, -0.045, -0.022); force (230, -361, 240); work (-6)

Sum of the work: 1336 meV. Energy above the relaxed shape: 1348 meV